**Tautomeric equilibria, computed (gas phase, 298.15 K, ±1.4 kJ/mol)**

tautomer A,tautomer B,ΔH (A to B) (kJ/mol),ΔG (A to B) (kJ/mol),B at equilibrium (%)
C=C(O)ONCBr,CC(=O)ONCBr,-114.6,-115.5,>99